Relaxed molecules, calculated positions (bohr). Atoms in the order of the SMILES, hydrogens last

atom x y z
C1 -0.065 -5.812 -8.974
C2 -0.386 -4.082 -7.526
C3 -0.748 -2.051 -5.775
O4 -2.385 -0.300 -6.509
C5 0.511 -1.970 -3.534
C6 0.107 0.104 -1.793
O7 -1.395 1.828 -2.279
C8 1.601 0.121 0.634
C9 0.633 1.994 2.556
C10 -1.931 1.469 3.847
C11 -0.788 2.493 6.330
C12 1.862 2.015 5.204
H13 0.215 -7.334 -10.252
H14 -2.431 0.944 -5.108
H15 1.812 -3.466 -3.069
H16 1.602 -1.792 1.415
H17 3.567 0.530 0.129
H18 0.624 3.889 1.753
H19 -2.285 -0.560 3.972
H20 -3.592 2.398 3.076
H21 -1.154 4.507 6.544
H22 -1.271 1.533 8.082
H23 3.342 3.396 5.570
H24 2.554 0.140 5.706

Bonds of each atom but hydrogen, with their lengths:
C1: C2 2.279, H13 2.007
C2: C1 2.279, C3 2.706
C3: C2 2.706, O4 2.507, C5 2.572
O4: C3 2.507, H14 1.874
C5: C3 2.572, C6 2.738, H15 2.036
C6: C5 2.738, O7 2.338, C8 2.850
O7: C6 2.338
C8: C6 2.850, C9 2.853, H16 2.066, H17 2.071
C9: C8 2.853, C10 2.918, C12 2.919, H18 2.058
C10: C9 2.918, C11 2.919, H19 2.063, H20 2.053
C11: C10 2.919, C12 2.919, H21 2.058, H22 2.055
C12: C9 2.919, C11 2.919, H23 2.057, H24 2.061

Double bonds: C3=C5, C6=O7
Triple bond: C1#C2

SMILES: C#C/C(O)=C/C(=O)CC1CCC1

---

atom x y z
N1 3.926 -5.366 4.600
C2 3.043 -3.838 2.646
C3 1.028 -2.094 2.736
C4 1.005 -0.985 0.373
C5 -0.630 0.957 -0.719
C6 -1.730 2.786 0.835
C7 -3.292 4.632 -0.187
C8 -3.764 4.686 -2.771
C9 -2.675 2.874 -4.331
C10 -1.127 1.015 -3.312
N11 2.907 -2.079 -0.938
N12 4.197 -3.823 0.420
H13 2.523 -6.139 5.628
H14 5.104 -6.714 3.948
H15 -0.248 -1.730 4.275
H16 -1.328 2.771 2.837
H17 -4.128 6.039 1.035
H18 -4.975 6.127 -3.566
H19 -3.047 2.891 -6.339
H20 -0.347 -0.432 -4.529
H21 3.556 -1.582 -2.645

Bonds of each atom but hydrogen, with their lengths:
N1: C2 2.633, H13 1.903, H14 1.905
C2: N1 2.633, C3 2.666, N12 2.507
C3: C2 2.666, C4 2.610, H15 2.032
C4: C3 2.610, C5 2.764, N11 2.556
C5: C4 2.764, C6 2.640, C10 2.641
C6: C5 2.640, C7 2.625, H16 2.042
C7: C6 2.625, C8 2.627, H17 2.043
C8: C7 2.627, C9 2.627, H18 2.043
C9: C8 2.627, C10 2.625, H19 2.042
C10: C5 2.641, C9 2.625, H20 2.045
N11: C4 2.556, N12 2.559, H21 1.893
N12: C2 2.507, N11 2.559

Aromatic bonds: C2:C3, C2:N12, C3:C4, C4:N11, C5:C6, C5:C10, C6:C7, C7:C8, C8:C9, C9:C10, N11:N12

SMILES: Nc1cc(-c2ccccc2)[nH]n1

---

atom x y z
C1 -4.817 3.967 3.127
C2 -4.114 2.872 0.977
C3 -1.432 2.602 0.086
O4 -1.221 0.073 -0.832
C5 0.942 -0.404 -2.169
C6 1.392 -2.671 -3.169
C7 -0.313 -4.856 -2.962
C8 0.802 -7.476 -2.811
C9 -0.533 -6.651 -5.168
C10 0.530 3.176 2.041
C11 1.989 5.301 2.228
C12 3.618 5.263 4.365
C13 3.364 3.094 5.739
S14 1.154 1.105 4.464
H15 -6.792 4.135 3.614
H16 -3.446 4.717 4.443
H17 -5.505 2.123 -0.321
H18 -1.129 3.907 -1.496
H19 2.253 1.158 -2.347
H20 3.138 -2.901 -4.211
H21 -2.016 -4.532 -1.884
H22 2.837 -7.622 -2.873
H23 -0.123 -8.832 -1.600
H24 0.604 -6.242 -6.812
H25 -2.371 -7.443 -5.564
H26 1.888 6.835 0.884
H27 4.923 6.756 4.841
H28 4.382 2.548 7.415

Bonds of each atom but hydrogen, with their lengths:
C1: C2 2.513, H15 2.041, H16 2.043
C2: C1 2.513, C3 2.839, H17 2.045
C3: C2 2.839, O4 2.699, C10 2.829, H18 2.073
O4: C3 2.699, C5 2.587
C5: O4 2.587, C6 2.518, H19 2.047
C6: C5 2.518, C7 2.779, H20 2.046
C7: C6 2.779, C8 2.851, C9 2.853, H21 2.041
C8: C7 2.851, C9 2.832, H22 2.041, H23 2.040
C9: C7 2.853, C8 2.832, H24 2.040, H25 2.040
C10: C3 2.829, C11 2.584, S14 3.248
C11: C10 2.584, C12 2.687, H26 2.042
C12: C11 2.687, C13 2.580, H27 2.039
C13: C12 2.580, S14 3.235, H28 2.036
S14: C10 3.248, C13 3.235

Double bonds: C1=C2, C5=C6
Aromatic bonds: C10:C11, C10:S14, C11:C12, C12:C13, C13:S14

SMILES: C=C[C@H](O/C=C\C1CC1)c1cccs1

---

atom x y z
O1 1.488 5.667 -3.324
C2 0.027 3.994 -3.856
C3 -0.255 1.601 -2.383
Si4 -3.405 1.624 -0.668
C5 1.964 1.168 -0.570
C6 1.580 -1.087 1.051
C7 1.362 -1.425 3.585
C8 0.876 -4.061 3.972
C9 0.835 -5.117 1.642
O10 1.259 -3.338 -0.168
H11 -1.245 4.190 -5.501
H12 -0.410 0.046 -3.740
H13 -4.033 -0.944 0.197
H14 -3.242 3.367 1.501
H15 -5.373 2.520 -2.433
H16 3.710 0.990 -1.654
H17 2.187 2.814 0.644
H18 1.523 0.029 4.996
H19 0.602 -5.028 5.737
H20 0.553 -7.014 0.976

Bonds of each atom but hydrogen, with their lengths:
O1: C2 2.284
C2: O1 2.284, C3 2.824, H11 2.089
C3: C2 2.824, Si4 3.587, C5 2.898, H12 2.070
Si4: C3 3.587, H13 2.782, H14 2.787, H15 2.791
C5: C3 2.898, C6 2.804, H16 2.063, H17 2.057
C6: C5 2.804, C7 2.566, O10 2.580
C7: C6 2.566, C8 2.708, H18 2.032
C8: C7 2.708, C9 2.558, H19 2.031
C9: C8 2.558, O10 2.573, H20 2.030
O10: C6 2.580, C9 2.573

Double bond: O1=C2
Aromatic bonds: C6:C7, C6:O10, C7:C8, C8:C9, C9:O10

SMILES: O=C[C@H]([SiH3])Cc1ccco1

---

atom x y z
C1 1.664 3.891 -2.870
S2 3.264 2.273 -0.348
O3 5.779 1.577 -1.365
C4 1.276 -0.575 -0.500
C5 -1.384 0.033 0.256
C6 -1.896 1.172 2.582
C7 -4.369 1.781 3.221
C8 -6.336 1.257 1.562
C9 -5.832 0.112 -0.750
C10 -3.364 -0.497 -1.399
S11 2.542 -2.999 1.555
C12 5.318 -4.024 0.034
O13 3.214 -1.804 3.893
O14 0.757 -5.033 1.524
H15 -0.278 4.290 -2.333
H16 1.759 2.737 -4.570
H17 2.707 5.640 -3.145
H18 1.382 -1.307 -2.426
H19 -0.370 1.544 3.889
H20 -4.756 2.655 5.028
H21 -8.257 1.731 2.069
H22 -7.356 -0.316 -2.039
H23 -2.968 -1.399 -3.190
H24 6.127 -5.423 1.306
H25 6.570 -2.420 -0.229
H26 4.808 -4.896 -1.754

Bonds of each atom but hydrogen, with their lengths:
C1: S2 3.397, H15 2.054, H16 2.057, H17 2.055
S2: C1 3.397, O3 2.801, C4 3.477
O3: S2 2.801
C4: S2 3.477, C5 2.831, S11 3.421, H18 2.063
C5: C4 2.831, C6 2.640, C10 2.634
C6: C5 2.640, C7 2.626, H19 2.043
C7: C6 2.626, C8 2.626, H20 2.044
C8: C7 2.626, C9 2.629, H21 2.043
C9: C8 2.629, C10 2.624, H22 2.041
C10: C5 2.634, C9 2.624, H23 2.044
S11: C4 3.421, C12 3.327, O13 2.710, O14 2.706
C12: S11 3.327, H24 2.057, H25 2.052, H26 2.054
O13: S11 2.710
O14: S11 2.706

Double bonds: S2=O3, S11=O13, S11=O14
Aromatic bonds: C5:C6, C5:C10, C6:C7, C7:C8, C8:C9, C9:C10

SMILES: C[S@](=O)[C@H](c1ccccc1)S(C)(=O)=O

---

atom x y z
C1 1.567 -2.771 -4.476
N2 0.442 -1.143 -2.573
C3 -2.006 -0.222 -3.420
C4 2.136 0.949 -2.008
N5 1.455 2.201 0.317
C6 2.184 1.164 2.553
O7 3.801 -0.455 2.774
C8 0.764 2.173 4.825
S9 -2.627 1.682 4.586
C10 -2.541 -1.592 3.700
O11 -3.481 3.122 2.316
H12 1.895 -1.783 -6.277
H13 3.360 -3.503 -3.787
H14 0.308 -4.358 -4.841
H15 -3.251 -1.824 -3.769
H16 -2.874 0.953 -1.969
H17 -1.858 0.884 -5.177
H18 4.035 0.206 -1.778
H19 2.138 2.360 -3.530
H20 -0.188 3.183 0.365
H21 0.968 4.212 5.030
H22 1.432 1.223 6.520
H23 -1.651 -2.662 5.214
H24 -4.499 -2.172 3.478
H25 -1.510 -1.824 1.930

Bonds of each atom but hydrogen, with their lengths:
C1: N2 2.745, H12 2.080, H13 2.056, H14 2.058
N2: C1 2.745, C3 2.749, C4 2.751
C3: N2 2.749, H15 2.059, H16 2.059, H17 2.081
C4: N2 2.751, N5 2.727, H18 2.052, H19 2.075
N5: C4 2.727, C6 2.570, H20 1.915
C6: N5 2.570, O7 2.299, C8 2.863
O7: C6 2.299
C8: C6 2.863, S9 3.435, H21 2.059, H22 2.055
S9: C8 3.435, C10 3.393, O11 2.821
C10: S9 3.393, H23 2.057, H24 2.054, H25 2.061
O11: S9 2.821

Double bonds: C6=O7, S9=O11

SMILES: CN(C)CNC(=O)C[S@](C)=O

---

atom x y z
C1 -6.596 3.050 1.294
C2 -5.054 1.111 0.867
C3 -3.317 0.080 2.836
S4 0.022 0.526 2.046
C5 0.205 -1.081 -0.851
C6 1.858 -0.467 -2.666
C7 3.674 1.666 -2.621
C8 6.547 1.064 -2.645
C9 6.932 3.378 -4.375
C10 4.108 3.192 -5.080
C11 -3.748 -2.699 3.320
O12 -4.238 -4.235 1.710
O13 -3.475 -3.253 5.771
C14 -3.702 -5.888 6.359
H15 -7.829 3.762 -0.169
H16 -6.666 3.975 3.117
H17 -5.006 0.188 -0.957
H18 -3.525 1.103 4.610
H19 -1.017 -2.710 -1.039
H20 1.915 -1.683 -4.318
H21 3.251 2.951 -1.064
H22 6.901 -0.691 -3.665
H23 7.521 1.002 -0.836
H24 8.315 3.232 -5.886
H25 7.313 5.075 -3.275
H26 3.829 1.988 -6.729
H27 3.039 4.930 -5.324
H28 -2.277 -6.963 5.345
H29 -5.566 -6.575 5.839
H30 -3.412 -6.021 8.381

Bonds of each atom but hydrogen, with their lengths:
C1: C2 2.514, H15 2.041, H16 2.045
C2: C1 2.514, C3 2.821, H17 2.045
C3: C2 2.821, S4 3.460, C11 2.854, H18 2.058
S4: C3 3.460, C5 3.318
C5: S4 3.318, C6 2.531, H19 2.045
C6: C5 2.531, C7 2.802, H20 2.052
C7: C6 2.802, C8 2.935, C10 2.926, H21 2.063
C8: C7 2.935, C9 2.915, H22 2.061, H23 2.055
C9: C8 2.915, C10 2.917, H24 2.054, H25 2.058
C10: C7 2.926, C9 2.917, H26 2.061, H27 2.055
C11: C3 2.854, O12 2.278, O13 2.528
O12: C11 2.278
O13: C11 2.528, C14 2.709
C14: O13 2.709, H28 2.053, H29 2.054, H30 2.047

Double bonds: C1=C2, C5=C6, C11=O12

SMILES: C=C[C@H](S/C=C\C1CCC1)C(=O)OC